# Conformers, calculated (isolated molecules, atoms numbered as in the SMILES, hydrogens last, from a machine-learned potential, ±0.4 kJ/mol)

## c1[nH]nc2c1N[C@H]1CCC[C@H]1[C@@H](SC1CCCC1)C2

conformer,shape,ΔE (kJ/mol)
1,C11-C12-S13-C14 -167°; C12-S13-C14-C15 55°,0.0
2,C11-C12-S13-C14 -156°; C12-S13-C14-C15 -171°,0.6
3,C11-C12-S13-C14 -56°; C12-S13-C14-C15 -175°,2.3
4,C11-C12-S13-C14 -168°; C12-S13-C14-C15 -105°,5.1
5,C11-C12-S13-C14 -116°; C12-S13-C14-C15 -58°,6.8

## c1[nH]nc2c1N[C@H]1CCC[C@@H]1[C@@H](SC1CCCC1)C2

conformer,shape,ΔE (kJ/mol)
1,C11-C12-S13-C14 -175°; C12-S13-C14-C15 173°,0.0
2,C11-C12-S13-C14 -147°; C12-S13-C14-C15 174°,4.3
3,C11-C12-S13-C14 59°; C12-S13-C14-C15 81°,5.3
4,C11-C12-S13-C14 -98°; C12-S13-C14-C15 -70°,6.0
5,C11-C12-S13-C14 79°; C12-S13-C14-C15 -69°,6.1

## c1[nH]nc2c1OCNC2

conformer,shape,ΔE (kJ/mol)
1,differs in other angles,0.0
2,differs in other angles,16.2